Bond dissociation enthalpy by substituent, computed (isolated molecules, 298.15 K, ±2 kJ/mol)

substituent	molecule	product	bond dissociation enthalpy (kJ/mol)
phenyl	O=[N+]([O-])COCc1ccccc1	O=[N+]([O-])CO[CH]c1ccccc1 + [H]	363.4
cyano	N#CCOC[N+](=O)[O-]	N#C[CH]OC[N+](=O)[O-] + [H]	377.9
carboxy	O=C(O)COC[N+](=O)[O-]	O=C(O)[CH]OC[N+](=O)[O-] + [H]	379.1
carbamoyl	NC(=O)COC[N+](=O)[O-]	NC(=O)[CH]OC[N+](=O)[O-] + [H]	387.3
dimethylamino	CN(C)COC[N+](=O)[O-]	CN(C)[CH]OC[N+](=O)[O-] + [H]	395.8
methylsulfonyl	CS(=O)(=O)COC[N+](=O)[O-]	CS(=O)(=O)[CH]OC[N+](=O)[O-] + [H]	402.6
nitro	O=[N+]([O-])COC[N+](=O)[O-]	O=[N+]([O-])[CH]OC[N+](=O)[O-] + [H]	405.1
methyl	CCOC[N+](=O)[O-]	C[CH]OC[N+](=O)[O-] + [H]	408.3
tert-butyl	CC(C)(C)COC[N+](=O)[O-]	CC(C)(C)[CH]OC[N+](=O)[O-] + [H]	409.8
benzyl	O=[N+]([O-])COCCc1ccccc1	O=[N+]([O-])CO[CH]Cc1ccccc1 + [H]	410.6
hydroxy	O=[N+]([O-])COCO	O=[N+]([O-])CO[CH]O + [H]	412.7
acetamido	CC(=O)NCOC[N+](=O)[O-]	CC(=O)N[CH]OC[N+](=O)[O-] + [H]	415.1